Conformers, computed (gas phase, atoms numbered as in the SMILES, hydrogens last, machine-learned potential, ±0.1 kcal/mol)

COC(=O)[C@H]1C[C@@H](C)CO1:

conformer,shape,relative energy (kcal/mol)
1,C1-O2-C3-O4 1°; O2-C3-C5-C6 89°,0.00
2,C1-O2-C3-O4 1°; O2-C3-C5-C6 -81°,0.24
3,C1-O2-C3-O4 1°; O2-C3-C5-C6 82°,0.87
4,C1-O2-C3-O4 0°; O2-C3-C5-C6 -119°,1.28
5,C1-O2-C3-O4 178°; O2-C3-C5-C6 -176°,7.48

CC(=O)[C@H](N)C(=O)NC[N+](=O)[O-]:

conformer,shape,relative energy (kcal/mol)
1,C1-C2-C4-N5 168°; C2-C4-N5-H17 140°; C2-C4-C6-O7 -76°; C4-C6-N8-C9 -166°; C6-N8-C9-N10 77°; hydrogen bond N5-H···O3 2.07 Å,0.00
2,C1-C2-C4-N5 -174°; C2-C4-N5-H17 6°; C2-C4-C6-O7 -69°; C4-C6-N8-C9 170°; C6-N8-C9-N10 -80°; hydrogen bond N5-H···O3 2.08 Å; hydrogen bond N8-H···N5 2.08 Å,0.30
3,C1-C2-C4-N5 173°; C2-C4-N5-H17 136°; C2-C4-C6-O7 -74°; C4-C6-N8-C9 169°; C6-N8-C9-N10 -80°; hydrogen bond N5-H···O3 2.09 Å; hydrogen bond N8-H···N5 2.11 Å,0.32

C(=N\[C@H]1CCCCSCC1)/Oc1cccnn1:

conformer,shape,relative energy (kcal/mol)
1,C1-N2-C3-C4 107°; N2-C1-O11-C12 178°; C1-O11-C12-C13 -179°,0.00
2,C1-N2-C3-C4 110°; N2-C1-O11-C12 -3°; C1-O11-C12-C13 81°,0.97
3,C1-N2-C3-C4 104°; N2-C1-O11-C12 12°; C1-O11-C12-C13 -106°,1.29
4,C1-N2-C3-C4 112°; N2-C1-O11-C12 -1°; C1-O11-C12-C13 -62°,1.49
5,C1-N2-C3-C4 116°; N2-C1-O11-C12 -171°; C1-O11-C12-C13 -173°,1.99